One bond to hydrogen stretched or pressed, computed positions (Å) and forces (kJ/mol/Å, ±0.9). Atoms in the order of the SMILES, hydrogens last

molecule       bond    relaxed length (Å)  length (Å)  force on H, away from its neighbour (kJ/mol/Å)  energy above the relaxed shape (kJ/mol)
C=CCCO[SiH2]N  C4–H14  1.095               0.963       596.9                                           34.4

C=CCCO[SiH2]N:

atom x y z Fx Fy Fz
C1 1.039 1.075 3.035 -1.5 -1.0 -3.0
C2 0.185 0.841 2.038 3.0 1.8 1.6
C3 -0.162 -0.522 1.531 -12.9 -6.1 2.8
C4 0.147 -0.684 0.053 -546.8 -108.9 98.3
O5 -0.643 0.234 -0.687 -10.7 8.2 -10.7
Si6 -0.435 0.466 -2.296 -1.0 -0.5 5.6
N7 -0.776 -0.861 -3.302 3.2 -1.4 -1.0
H8 1.264 2.081 3.358 0.0 0.9 0.9
H9 1.532 0.264 3.554 0.4 -0.3 -0.1
H10 -0.293 1.673 1.536 -0.1 0.1 0.1
H11 -1.228 -0.712 1.670 1.3 0.9 2.5
H12 0.388 -1.280 2.093 0.2 0.0 0.5
H13 -0.077 -1.705 -0.265 -10.2 -4.1 3.5
H14 1.082 -0.516 -0.105 578.5 108.4 -99.6
H15 0.982 0.790 -2.554 0.2 -0.1 -1.1
H16 -1.359 1.564 -2.599 -0.3 1.3 -0.9
H17 -0.070 -1.513 -3.592 -1.1 1.4 0.6
H18 -1.703 -1.220 -3.448 -1.7 -0.7 -0.1